Enthalpies of homolysis, calculated (gas phase, 298.15 K, from a machine-learned potential, ±0.5 kcal/mol)

CC(=O)NCC(C)OC(C)=O:

| bond | radicals formed | enthalpy of homolysis (kcal/mol) |
| --- | --- | --- |
| C-C | [CH2]NC(C)=O + C[CH]OC(C)=O | 83.9 |
| C-C | [CH3] + CC(=O)OC(C)CN[C]=O | 88.8 |
| C-H | CC(=O)N[CH]C(C)OC(C)=O + [H] | 90.8 |
| C-O | C[CH]CNC(C)=O + CC([O])=O | 91.6 |
| C-C | CC(=O)NC[CH]OC(C)=O + [CH3] | 92.1 |
| C-C | CC(=O)NCC(C)O[C]=O + [CH3] | 93.9 |
| C-N | CC([NH])=O + [CH2]C(C)OC(C)=O | 97.8 |
| C-N | C[C]=O + CC(=O)OC(C)C[NH] | 97.9 |
| C-H | [CH2]C(=O)NCC(C)OC(C)=O + [H] | 98.4 |
| C-H | C[C](CNC(C)=O)OC(C)=O + [H] | 98.6 |
| C-H | [CH2]C(=O)OC(C)CNC(C)=O + [H] | 99.0 |
| C-O | CC(=O)NCC(C)[O] + C[C]=O | 100.2 |
| C-H | [CH2]C(CNC(C)=O)OC(C)=O + [H] | 103.2 |
| N-H | CC(=O)[N]CC(C)OC(C)=O + [H] | 108.5 |

CC(=O)OC(C)CB(O)O:

| bond | radicals formed | enthalpy of homolysis (kcal/mol) |
| --- | --- | --- |
| C-C | C[CH]OC(C)=O + [CH2]B(O)O | 85.6 |
| C-C | CC(=O)O[CH]CB(O)O + [CH3] | 90.0 |
| C-O | CC([O])=O + C[CH]CB(O)O | 90.4 |
| C-C | [CH3] + CC(CB(O)O)O[C]=O | 93.7 |
| C-H | CC(=O)OC(C)[CH]B(O)O + [H] | 94.1 |
| C-H | C[C](CB(O)O)OC(C)=O + [H] | 95.3 |
| C-H | [CH2]C(=O)OC(C)CB(O)O + [H] | 97.5 |
| C-O | C[C]=O + CC([O])CB(O)O | 99.0 |
| C-H | [CH2]C(CB(O)O)OC(C)=O + [H] | 102.8 |
| C-B | [CH2]C(C)OC(C)=O + O[B]O | 105.4 |
| O-H | CC(=O)OC(C)CB([O])O + [H] | 115.2 |
| B-O | CC(=O)OC(C)C[B]O + [OH] | 149.8 |

CC(=O)OC(C)CC(C)C:

| bond | radicals formed | enthalpy of homolysis (kcal/mol) |
| --- | --- | --- |
| C-C | C[CH]CC(C)OC(C)=O + [CH3] | 88.5 |
| C-C | [CH2]C(C)OC(C)=O + C[CH]C | 88.9 |
| C-C | C[CH]OC(C)=O + [CH2]C(C)C | 89.1 |
| C-C | CC(=O)O[CH]CC(C)C + [CH3] | 89.6 |
| C-O | CC([O])=O + C[CH]CC(C)C | 90.4 |
| C-C | [CH3] + CC(C)CC(C)O[C]=O | 93.6 |
| C-H | C[C](C)CC(C)OC(C)=O + [H] | 96.7 |
| C-H | [CH2]C(=O)OC(C)CC(C)C + [H] | 98.5 |
| C-H | C[C](CC(C)C)OC(C)=O + [H] | 98.9 |
| C-H | CC(=O)OC(C)[CH]C(C)C + [H] | 100.4 |
| C-O | C[C]=O + CC(C)CC(C)[O] | 101.3 |
| C-H | [CH2]C(C)CC(C)OC(C)=O + [H] | 101.9 |
| C-H | [CH2]C(CC(C)C)OC(C)=O + [H] | 102.9 |

CC(=O)OC(C)CC(F)F:

| bond | radicals formed | enthalpy of homolysis (kcal/mol) |
| --- | --- | --- |
| C-O | CC([O])=O + C[CH]CC(F)F | 90.1 |
| C-C | CC(=O)O[CH]CC(F)F + [CH3] | 90.4 |
| C-C | C[CH]OC(C)=O + [CH2]C(F)F | 91.2 |
| C-C | [CH3] + CC(CC(F)F)O[C]=O | 94.2 |
| C-C | [CH2]C(C)OC(C)=O + F[CH]F | 96.6 |
| C-H | [CH2]C(=O)OC(C)CC(F)F + [H] | 98.5 |
| C-H | C[C](CC(F)F)OC(C)=O + [H] | 99.7 |
| C-O | C[C]=O + CC([O])CC(F)F | 101.0 |
| C-H | CC(=O)OC(C)C[C](F)F + [H] | 101.9 |
| C-H | CC(=O)OC(C)[CH]C(F)F + [H] | 102.5 |
| C-H | [CH2]C(CC(F)F)OC(C)=O + [H] | 103.1 |
| C-F | CC(=O)OC(C)C[CH]F + [F] | 121.7 |

CC(=O)OC(C)CC(N)=O:

| bond | radicals formed | enthalpy of homolysis (kcal/mol) |
| --- | --- | --- |
| C-C | C[CH]OC(C)=O + [CH2]C(N)=O | 86.7 |
| C-C | [CH2]C(C)OC(C)=O + N[C]=O | 89.1 |
| C-C | CC(=O)O[CH]CC(N)=O + [CH3] | 90.5 |
| C-O | CC([O])=O + C[CH]CC(N)=O | 91.0 |
| C-C | [CH3] + CC(CC(N)=O)O[C]=O | 95.0 |
| C-H | CC(=O)OC(C)[CH]C(N)=O + [H] | 95.8 |
| C-H | C[C](CC(N)=O)OC(C)=O + [H] | 97.3 |
| C-H | [CH2]C(=O)OC(C)CC(N)=O + [H] | 99.2 |
| C-N | CC(=O)OC(C)C[C]=O + [NH2] | 100.1 |
| C-O | C[C]=O + CC([O])CC(N)=O | 100.9 |
| C-H | [CH2]C(CC(N)=O)OC(C)=O + [H] | 103.9 |
| N-H | CC(=O)OC(C)CC([NH])=O + [H] | 113.1 |

CC(=O)OC(C)CC1CC1:

| bond | radicals formed | enthalpy of homolysis (kcal/mol) |
| --- | --- | --- |
| C-C | C[CH]OC(C)=O + [CH2]C1CC1 | 86.5 |
| C-C | CC(=O)O[CH]CC1CC1 + [CH3] | 90.3 |
| C-O | CC([O])=O + C[CH]CC1CC1 | 90.7 |
| C-C | [CH3] + CC(CC1CC1)O[C]=O | 93.5 |
| C-H | CC(=O)OC(C)[CH]C1CC1 + [H] | 97.3 |
| C-H | [CH2]C(=O)OC(C)CC1CC1 + [H] | 98.5 |
| C-H | C[C](CC1CC1)OC(C)=O + [H] | 99.5 |
| C-C | [CH2]C(C)OC(C)=O + [CH]1CC1 | 99.8 |
| C-O | C[C]=O + CC([O])CC1CC1 | 101.2 |
| C-H | [CH2]C(CC1CC1)OC(C)=O + [H] | 102.9 |
| C-H | CC(=O)OC(C)C[C]1CC1 + [H] | 106.2 |
| C-H | CC(=O)OC(C)CC1[CH]C1 + [H] | 108.8 |

CC(=O)OC(C)CCC(=O)O:

| bond | radicals formed | enthalpy of homolysis (kcal/mol) |
| --- | --- | --- |
| C-C | [CH2]C(C)OC(C)=O + [CH2]C(=O)O | 87.8 |
| C-C | C[CH]OC(C)=O + [CH2]CC(=O)O | 89.7 |
| C-C | CC(=O)O[CH]CCC(=O)O + [CH3] | 90.6 |
| C-O | CC([O])=O + C[CH]CCC(=O)O | 91.0 |
| C-C | [CH3] + CC(CCC(=O)O)O[C]=O | 93.6 |
| C-C | [CH2]CC(C)OC(C)=O + O=[C]O | 93.8 |
| C-H | CC(=O)OC(C)C[CH]C(=O)O + [H] | 94.2 |
| C-H | [CH2]C(=O)OC(C)CCC(=O)O + [H] | 98.5 |
| C-H | C[C](CCC(=O)O)OC(C)=O + [H] | 99.9 |
| C-H | CC(=O)OC(C)[CH]CC(=O)O + [H] | 100.0 |
| C-O | C[C]=O + CC([O])CCC(=O)O | 100.1 |
| C-H | [CH2]C(CCC(=O)O)OC(C)=O + [H] | 103.0 |
| O-H | CC(=O)OC(C)CCC([O])=O + [H] | 109.4 |
| C-O | CC(=O)OC(C)CC[C]=O + [OH] | 110.0 |

CC(=O)OC(C)CCCO:

| bond | radicals formed | enthalpy of homolysis (kcal/mol) |
| --- | --- | --- |
| C-C | [CH2]CC(C)OC(C)=O + [CH2]O | 86.6 |
| C-C | CC(=O)O[CH]CCCO + [CH3] | 89.1 |
| C-C | C[CH]OC(C)=O + [CH2]CCO | 89.2 |
| C-O | CC([O])=O + C[CH]CCCO | 90.6 |
| C-C | [CH2]C(C)OC(C)=O + [CH2]CO | 90.7 |
| C-C | [CH3] + CC(CCCO)O[C]=O | 93.2 |
| C-O | [CH2]CCC(C)OC(C)=O + [OH] | 94.1 |
| C-H | CC(=O)OC(C)CC[CH]O + [H] | 94.9 |
| C-H | CC(=O)OC(C)C[CH]CO + [H] | 97.9 |
| C-H | [CH2]C(=O)OC(C)CCCO + [H] | 98.3 |
| C-H | CC(=O)OC(C)[CH]CCO + [H] | 98.3 |
| C-H | C[C](CCCO)OC(C)=O + [H] | 98.8 |
| C-O | C[C]=O + CC([O])CCCO | 99.6 |
| C-H | [CH2]C(CCCO)OC(C)=O + [H] | 102.7 |
| O-H | CC(=O)OC(C)CCC[O] + [H] | 104.6 |